# Reaction enthalpies from bond strengths, computed (gas phase, 298.15 K, bond dissociation enthalpies in kJ/mol, from a machine-learned potential, ±2 kJ/mol)

C=C(C)COC(C)=S + chlorine, ClCl → hydrogen chloride, Cl + C=C(C)COC(=S)CCl; broken H-C in C=C(C)COC(C)=S 383.7, Cl-Cl in chlorine, ClCl 242.0; formed H-Cl in hydrogen chloride, Cl 431.1, C-Cl in C=C(C)COC(=S)CCl 296.8; ΔH 625.7 - 727.9 = -102.2 kJ/mol